**Conformers (calculated, isolated molecules, atoms numbered as in the SMILES, hydrogens last, from a machine-learned potential, ±0.004 eV)**

**C[C@@H]1CC[C@H]2CCC[C@]2(C(=O)Nc2nnon2)[C@@H]1N(C)N**

conformer,shape,relative energy (eV)
1,C8-C9-C10-O11 123°; C9-C10-N12-C13 -171°; C10-N12-C13-N14 -44°; C9-C18-N19-C20 -172°; C18-N19-N21-H42 -154°,0.000
2,C8-C9-C10-O11 113°; C9-C10-N12-C13 178°; C10-N12-C13-N14 -179°; C9-C18-N19-C20 -61°; C18-N19-N21-H42 -101°; C1 on C2 equatorial; C6 on C5 equatorial; C8 on C9 equatorial; C10 on C9 axial; N19 on C18 axial,0.003
3,C8-C9-C10-O11 107°; C9-C10-N12-C13 176°; C10-N12-C13-N14 49°; C9-C18-N19-C20 -151°; C18-N19-N21-H42 -156°; C1 on C2 equatorial; C6 on C5 equatorial; C8 on C9 equatorial; C10 on C9 axial; N19 on C18 axial,0.051
4,C8-C9-C10-O11 107°; C9-C10-N12-C13 13°; C10-N12-C13-N14 170°; C9-C18-N19-C20 140°; C18-N19-N21-H42 -94°; C1 on C2 equatorial; C6 on C5 equatorial; C8 on C9 equatorial; C10 on C9 axial; N19 on C18 axial,0.074
5,C8-C9-C10-O11 -83°; C9-C10-N12-C13 -179°; C10-N12-C13-N14 47°; C9-C18-N19-C20 104°; C18-N19-N21-H42 155°; C1 on C2 equatorial; C6 on C5 equatorial; C8 on C9 equatorial; C10 on C9 axial; N19 on C18 axial,0.096

**C[C@@H]1CC[C@@H]2CCC[C@@H]2CCN1**

conformer,shape,relative energy (eV)
1,differs in other angles,0.000
2,differs in other angles,0.045
3,differs in other angles,0.126
4,differs in other angles,0.187
5,differs in other angles,0.234

**C[C@@H]1CC[C@@H]2CCC[C@H]2CCN1**

conformer,shape,relative energy (eV)
1,differs in other angles,0.000
2,differs in other angles,0.063
3,differs in other angles,0.078
4,differs in other angles,0.116
5,differs in other angles,0.176

**C[C@@H]1CC[C@@H]2CCCC[C@@H]21**

conformer,shape,relative energy (eV)
1,C4 on C5 axial; C2 on C10 equatorial,0.000
2,differs in other angles,0.151
3,differs in other angles,0.164

**C[C@@H]1CC[C@H]2CCCC[C@@H]21**

conformer,shape,relative energy (eV)
1,C4 on C5 equatorial; C2 on C10 equatorial,0.000
2,differs in other angles,0.281

**C[C@@H]1CC[C@H]2CCCC[C@H]21**

conformer,shape,relative energy (eV)
1,C4 on C5 axial; C2 on C10 equatorial,0.000
2,differs in other angles,0.088
3,differs in other angles,0.116
4,differs in other angles,0.144